Calculated enthalpies of isomers (gas phase, 298.15 K)

C13H10N2 (±3 kJ/mol)

isomer	ΔH relative to the lowest isomer listed (kJ/mol)
Cc1cc2cccnc2c2cnccc12	0
C=Cc1ccc(-c2ccc(C#N)cc2)[nH]1	110
N#CC1=CCC[C@H]1c1ccc(C#N)cc1	124

C15H18F2N4O2S (±1.4 kJ/mol)

isomer	ΔH relative to the lowest isomer listed (kJ/mol)
FC(F)[C@]1(Oc2cnon2)CCCC[C@H](CNc2ccccn2)S1	0
FC(F)[C@]1(Oc2cnon2)CCCC[C@@H](CNc2ccccn2)S1	19

C6H9B2ClN4O5 (±1.2 kJ/mol)

isomer	ΔH relative to the lowest isomer listed (kJ/mol)
C#C[C@](Cl)(B(O)O)[C@@H](CB(O)O)Oc1nn[nH]n1	0
C#C[C@](Cl)(B(O)O)[C@H](CB(O)O)Oc1nn[nH]n1	2

C7H10F3NO (±0.9 kJ/mol)

isomer	ΔH relative to the lowest isomer listed (kJ/mol)
FC(F)(F)[C@H]1C[C@@H]2CCN[C@@H]2O1	0
FC(F)(F)[C@H]1C[C@H]2CCN[C@H]2O1	4
FC(F)(F)[C@H]1C[C@H]2CCN[C@@H]2O1	72
FC(F)(F)[C@H]1C[C@@H]2CCN[C@H]2O1	75